Reaction enthalpies from bond strengths (calculated, gas phase, 298.15 K, bond dissociation enthalpies in kcal/mol, ±0.5 kcal/mol)

CC(C)COc1cccc(F)c1 + N (ammonia) → CC(C)COc1cccc(N)c1 + F (hydrogen fluoride)
Broken: C-F in CC(C)COc1cccc(F)c1 126.5, N-H in N (ammonia) 107.2
Formed: C-N in CC(C)COc1cccc(N)c1 103.9, F-H in F (hydrogen fluoride) 136.3
ΔH = 233.7 - 240.2 = -6.5 kcal/mol

CC(=NO)c1ccc([N+](=O)[O-])cc1 + ClCl (chlorine) → O=[N+]([O-])c1ccc(Cl)cc1 + CC(Cl)=NO
Broken: C-C in CC(=NO)c1ccc([N+](=O)[O-])cc1 110.4, Cl-Cl in ClCl (chlorine) 57.8
Formed: C-Cl in O=[N+]([O-])c1ccc(Cl)cc1 96.7, C-Cl in CC(Cl)=NO 90.2
ΔH = 168.2 - 186.9 = -18.7 kcal/mol

N#CCC(O)Cl + C (methane) → CC(O)CC#N + Cl (hydrogen chloride)
Broken: C-Cl in N#CCC(O)Cl 82.5, C-H in C (methane) 104.7
Formed: C-C in CC(O)CC#N 89.0, Cl-H in Cl (hydrogen chloride) 103.0
ΔH = 187.2 - 192.0 = -4.8 kcal/mol

CC(C)CO[N+](=O)[O-] + S (hydrogen sulfide) → O=[N+]([O-])OCS + CCC (propane)
Broken: C-C in CC(C)CO[N+](=O)[O-] 89.2, S-H in S (hydrogen sulfide) 90.9
Formed: C-S in O=[N+]([O-])OCS 74.2, C-H in CCC (propane) 98.4
ΔH = 180.1 - 172.6 = 7.5 kcal/mol